Computed conformers of C#C/C=C\CO[C@H](C=C)CCl (isolated molecules, atoms numbered as in the SMILES, hydrogens last, machine-learned potential, ±0.4 kJ/mol)

conformer: shape, ΔE (kJ/mol)
1: C3-C4-C5-O6 122°; C4-C5-O6-C7 -75°; C5-O6-C7-C8 -81°; O6-C7-C8-C9 120°; O6-C7-C10-Cl11 -68°, 0.00
2: C3-C4-C5-O6 121°; C4-C5-O6-C7 -74°; C5-O6-C7-C8 -86°; O6-C7-C8-C9 -10°; O6-C7-C10-Cl11 -69°, 1.96
3: C3-C4-C5-O6 -135°; C4-C5-O6-C7 175°; C5-O6-C7-C8 -83°; O6-C7-C8-C9 -11°; O6-C7-C10-Cl11 -69°, 4.46
4: C3-C4-C5-O6 133°; C4-C5-O6-C7 177°; C5-O6-C7-C8 -72°; O6-C7-C8-C9 121°; O6-C7-C10-Cl11 -174°, 4.92
5: C3-C4-C5-O6 -118°; C4-C5-O6-C7 69°; C5-O6-C7-C8 -117°; O6-C7-C8-C9 -4°; O6-C7-C10-Cl11 -67°, 5.31